Electron affinities of radicals (calculated, gas phase, 298.15 K, ±3 kJ/mol):

radical	anion	electron affinity (kJ/mol)
COCC1C[CH]C1=O	COCC1C[CH-]C1=O	188.8
COC[C]1CCC1=O	COC[C-]1CCC1=O	195.4
CC(=O)C(c1nnno1)C1CC([Si](C)(C)C[S])CCO1	CC(=O)C(c1nnno1)C1CC([Si](C)(C)C[S-])CCO1	228.6
CSC(O)CC(=O)[CH]Cc1ccccc1	CSC(O)CC(=O)[CH-]Cc1ccccc1	249.7
CSC(O)[CH]C(=O)CCc1ccccc1	CSC(O)[CH-]C(=O)CCc1ccccc1	260.5
[CH2]C(=O)C(c1nnno1)C1CC([Si](C)(C)CS)CCO1	[CH2-]C(=O)C(c1nnno1)C1CC([Si](C)(C)CS)CCO1	270.3
CSC([O])CC(=O)CCc1ccccc1	CSC([O-])CC(=O)CCc1ccccc1	291.9
CC(=O)[C](c1nnno1)C1CC([Si](C)(C)CS)CCO1	CC(=O)[C-](c1nnno1)C1CC([Si](C)(C)CS)CCO1	312.0